**Calculated reaction thermochemistry (isolated molecules, 298.15 K, ±2 kJ/mol)**

reaction: type; ΔH (kJ/mol); ΔG (kJ/mol)
- CCCCCCCBr + C -> CCBr + CCCCCC: exchange of groups with methane; 12.4; 4.8
- CCCCCCCBr + Cl -> CCCCCCCCl + Br: exchange of bromine for chlorine; 9.1; 8.5
- CCCCCCCBr + ClCl -> CCCCC(Cl)CCBr + Cl: chlorination of a saturated carbon; -134.8; -129.6
- CCCCCCCBr + C -> CBr + CCCCCCC: exchange of groups with methane; 19.3; 14.2
- CCCCCCCBr -> C=CCCCCC + Br: loss of hydrogen bromide; 71.4; 26.0
- CCCCCCCBr + ClCl -> CC(Cl)CCCCCBr + Cl: chlorination of a saturated carbon; -134.4; -128.6
- CCCCCCCBr + N -> CCCCCCCN + Br: exchange of bromine for amino; 25.9; 26.7
- CC(Cl)CN + ClCl -> CC(Cl)C(N)Cl + Cl: chlorination of a saturated carbon; -141.4; -137.7
- CC(Cl)CN -> C=CCN + Cl: loss of hydrogen chloride; 79.1; 34.9
- CC(Cl)CN + C -> CCCl + CCN: exchange of groups with methane; 28.1; 18.7
- CC(Cl)CN + O -> CC(O)CN + Cl: exchange of chlorine for hydroxyl; 15.4; 18.6
- CC(Cl)CN + ClCl -> NCC(Cl)CCl + Cl: chlorination of a saturated carbon; -115.7; -113.4
- CCNC(=O)OCC=O + NO -> CCNC(=O)OCC=NO + O: oxime formation; -55.5; -50.4
- CCNC(=O)OCC=O + CN -> CCNC(=O)OCC=NC + O: imine formation with methylamine; -22.0; -18.2
- CCNC(=O)OCC=O + [H][H] -> CCNC(=O)OCCO: hydrogenation of the C=O bond; -86.3; -49.2
- CCNC(=O)OCC=O + C -> CC=O + CCNC(=O)OC: exchange of groups with methane; 10.1; -1.7
- CCNC(=O)OCC=O + C -> C=O + CCNC(=O)OCC: exchange of groups with methane; 32.6; 26.2
- CCNC(=O)OCC=O + ClCl -> O=CCOC(=O)NCCCl + Cl: chlorination of a saturated carbon; -119.4; -116.2
- CCNC(=O)OCC=O + O -> CCNC(=O)OCC(O)O: hydration of the carbonyl group; -40.9; 9.3
- CCNC(=O)OCC=O + O -> CCN + O=CCOC(=O)O: hydrolysis of the C(=O)-N bond; 42.7; 38.7
- CN(C)CN=CCCl + O -> CN(C)CN=CCO + Cl: exchange of chlorine for hydroxyl; 11.2; 14.4
- CN(C)CN=CCCl + C -> C=NCN(C)C + CCCl: exchange of groups with methane; 25.9; 17.8
- CN(C)CN=CCCl + C -> CC=NCN(C)C + CCl: exchange of groups with methane; 9.2; 3.1
- CN(C)CN=CCCl + [H][H] -> CN(C)CNCCCl: hydrogenation of the C=N bond; -98.4; -60.0
- CN(C)CN=CCCl + ClCl -> CN(CCl)CN=CCCl + Cl: chlorination of a saturated carbon; -139.2; -135.7
- CN(C)CN=CCCl + ClCl -> CN(C)CN=CC(Cl)Cl + Cl: chlorination of a saturated carbon; -110.2; -107.6